## Isomers, calculated (gas phase, 298.15 K)

### C6H12ClOP (±0.8 kJ/mol)

isomer	relative enthalpy (kJ/mol)
CP(C)C/C(O)=C/CCl	0
CP(C)C/C(O)=C\CCl	4

### C9H8N2O3 (±3 kJ/mol)

isomer	relative enthalpy (kJ/mol)
N#C[C@@](O)(CC(=O)O)c1ccncc1	0
C[C@@](O)(C#N)c1ccc([N+](=O)[O-])cc1	290
N#C[C@@](O)(C[N+](=O)[O-])c1ccccc1	303
O=C(/C=C/[N+](=O)[O-])Cc1ccncc1	351
O=[N+]([O-])/C=C/C=N/Oc1ccccc1	493